**Heats of reaction (calculated, gas phase, 298.15 K, from a machine-learned potential, ±0.6 kcal/mol)**

reaction	type	heat of reaction (kcal/mol)
OOCCC1CC1 + methane (C) → ethylcyclopropane (CCC1CC1) + methyl hydroperoxide (COO)	exchange of groups with methane	5.3
OOCCC1CC1 + hydrogen ([H][H]) → CC(C)CCOO	opening of the three-membered ring with hydrogen	-37.6
OOCCC1CC1 + hydrogen ([H][H]) → CCCCCOO	opening of the three-membered ring with hydrogen	-36.3
OOCCC1CC1 + dimethyl sulfide (CSC) → (2-hydroxyethyl)cyclopropane (OCCC1CC1) + dimethyl sulfoxide (CS(C)=O)	oxidation of dimethyl sulfide by the hydroperoxide	-45.5
OOCCC1CC1 + chlorine (ClCl) → OOCC(Cl)C1CC1 + hydrogen chloride (Cl)	chlorination of a saturated carbon	-30.7
OOCCC1CC1 + chlorine (ClCl) → OOC(Cl)CC1CC1 + hydrogen chloride (Cl)	chlorination of a saturated carbon	-35.0
OOCCC1CC1 + hydrogen ([H][H]) → (2-hydroxyethyl)cyclopropane (OCCC1CC1) + water (O)	reduction of the hydroperoxide with hydrogen	-76.0
OOCCC1CC1 + methane (C) → methylcyclopropane (CC1CC1) + CCOO	exchange of groups with methane	2.6
OOCCCCl → C=CCOO + hydrogen chloride (Cl)	loss of hydrogen chloride	16.3
OOCCCCl + chlorine (ClCl) → OOCCC(Cl)Cl + hydrogen chloride (Cl)	chlorination of a saturated carbon	-27.1
OOCCCCl + water (O) → OCCCOO + hydrogen chloride (Cl)	exchange of chlorine for hydroxyl	5.1
OOCCCCl + dimethyl sulfide (CSC) → OCCCCl + dimethyl sulfoxide (CS(C)=O)	oxidation of dimethyl sulfide by the hydroperoxide	-44.8
OOCCCCl + chlorine (ClCl) → OOCC(Cl)CCl + hydrogen chloride (Cl)	chlorination of a saturated carbon	-27.9
OOCCCCl + methane (C) → CCCOO + chloromethane (CCl)	exchange of groups with methane	5.3
OOCCCCl → O=CCCCl + water (O)	loss of water from the hydroperoxide	-57.3
OOCCCCl + methane (C) → chloroethane (CCCl) + CCOO	exchange of groups with methane	3.1
OOCCc1cccs1 + dimethyl sulfide (CSC) → 2-(2-hydroxyethyl)thiophene (OCCc1cccs1) + dimethyl sulfoxide (CS(C)=O)	oxidation of dimethyl sulfide by the hydroperoxide	-46.2
OOCCc1cccs1 + hydrogen ([H][H]) → 2-(2-hydroxyethyl)thiophene (OCCc1cccs1) + water (O)	reduction of the hydroperoxide with hydrogen	-76.7
OOCCc1cccs1 + methane (C) → CCOO + 2-methylthiophene (Cc1cccs1)	exchange of groups with methane	2.5
OOCCc1cccs1 + chlorine (ClCl) → OOCCc1sccc1Cl + hydrogen chloride (Cl)	chlorination of the aromatic ring	-29.9
OOCCc1cccs1 + chlorine (ClCl) → OOC(Cl)Cc1cccs1 + hydrogen chloride (Cl)	chlorination of a saturated carbon	-33.4
OOCCc1cccs1 + nitric acid (O[N+](=O)[O-]) → O=[N+]([O-])c1ccc(CCOO)s1 + water (O)	nitration of the aromatic ring with nitric acid	-27.3
OOCCc1cccs1 + chlorine (ClCl) → OOCCc1ccc(Cl)s1 + hydrogen chloride (Cl)	chlorination of the aromatic ring	-25.3
OOCCc1cccs1 → O=CCc1cccs1 + water (O)	loss of water from the hydroperoxide	-57.5
C#CC(C)OS(C)(=O)=O + methane (C) → acetylene (C#C) + CC(C)OS(C)(=O)=O	exchange of groups with methane	1.0
C#CC(C)OS(C)(=O)=O + chlorine (ClCl) → C#CC(C)(Cl)OS(C)(=O)=O + hydrogen chloride (Cl)	chlorination of a saturated carbon	-25.6
C#CC(C)OS(C)(=O)=O + chlorine (ClCl) → C#CC(CCl)OS(C)(=O)=O + hydrogen chloride (Cl)	chlorination of a saturated carbon	-25.6
C#CC(C)OS(C)(=O)=O + water (O) → C#CC(C)O + CS(=O)(=O)O	hydrolysis of the sulfonate or sulfate	2.1
C#CC(C)OS(C)(=O)=O + hydrogen ([H][H]) → C=CC(C)OS(C)(=O)=O	hydrogenation of the C#C bond to C=C	-44.1
C#CC(C)OS(C)(=O)=O + ammonia (N) → C#CC(C)N + CS(=O)(=O)O	exchange of methylsulfonyloxy for amino	-1.4
CC(Br)OS(C)(=O)=O + methane (C) → ethane (CC) + CS(=O)(=O)OCBr	exchange of groups with methane	11.5
CC(Br)OS(C)(=O)=O + hydrogen chloride (Cl) → CC(Cl)OS(C)(=O)=O + hydrogen bromide (Br)	exchange of bromine for chlorine	1.0
CC(Br)OS(C)(=O)=O → C=COS(C)(=O)=O + hydrogen bromide (Br)	loss of hydrogen bromide	20.5
CC(Br)OS(C)(=O)=O + water (O) → CC(O)Br + CS(=O)(=O)O	hydrolysis of the sulfonate or sulfate	1.2
CC(Br)OS(C)(=O)=O + chlorine (ClCl) → CC(Br)OS(=O)(=O)CCl + hydrogen chloride (Cl)	chlorination of a saturated carbon	-20.0
CC(Br)OS(C)(=O)=O + ammonia (N) → CC(N)Br + CS(=O)(=O)O	exchange of methylsulfonyloxy for amino	-4.0
CC(Br)OS(C)(=O)=O + ammonia (N) → CC(N)OS(C)(=O)=O + hydrogen bromide (Br)	exchange of bromine for amino	-3.7
CC(Br)OS(C)(=O)=O + chlorine (ClCl) → CC(Cl)(Br)OS(C)(=O)=O + hydrogen chloride (Cl)	chlorination of a saturated carbon	-21.3
CC(C)OS(C)(=O)=O + chlorine (ClCl) → CC(C)(Cl)OS(C)(=O)=O + hydrogen chloride (Cl)	chlorination of a saturated carbon	-29.2
CC(C)OS(C)(=O)=O + methane (C) → ethane (CC) + CCOS(C)(=O)=O	exchange of groups with methane	6.7
CC(C)OS(C)(=O)=O + water (O) → 2-propanol (CC(C)O) + CS(=O)(=O)O	hydrolysis of the sulfonate or sulfate	4.9
CC(C)OS(C)(=O)=O + ammonia (N) → CC(C)N + CS(=O)(=O)O	exchange of methylsulfonyloxy for amino	2.9
CC(C)OS(C)(=O)=O + chlorine (ClCl) → CC(C)OS(=O)(=O)CCl + hydrogen chloride (Cl)	chlorination of a saturated carbon	-21.8
CC(C=O)OS(C)(=O)=O + water (O) → CC(OS(C)(=O)=O)C(O)O	hydration of the carbonyl group	-10.6
CC(C=O)OS(C)(=O)=O + methanol (CO) → COC(O)C(C)OS(C)(=O)=O	addition of methanol to the carbonyl group	-15.4
CC(C=O)OS(C)(=O)=O + chlorine (ClCl) → CC(Cl)(C=O)OS(C)(=O)=O + hydrogen chloride (Cl)	chlorination of a saturated carbon	-26.9
CC(C=O)OS(C)(=O)=O + hydrogen cyanide (C#N) → CC(OS(C)(=O)=O)C(O)C#N	addition of hydrogen cyanide to the carbonyl group	-16.6
CC(C=O)OS(C)(=O)=O + ammonia (N) → CC(N)C=O + CS(=O)(=O)O	exchange of methylsulfonyloxy for amino	-0.1
CC(C=O)OS(C)(=O)=O + hydrogen ([H][H]) → CC(CO)OS(C)(=O)=O	hydrogenation of the C=O bond	-21.6
CC(C=O)OS(C)(=O)=O + chlorine (ClCl) → CS(=O)(=O)OC(C=O)CCl + hydrogen chloride (Cl)	chlorination of a saturated carbon	-25.0
CC(C=O)OS(C)(=O)=O + hydroxylamine (NO) → CC(C=NO)OS(C)(=O)=O + water (O)	oxime formation	-13.6
CC(CO)OS(C)(=O)=O → CC(C=O)OS(C)(=O)=O + hydrogen ([H][H])	loss of hydrogen from the alcohol	21.6
CC(CO)OS(C)(=O)=O → C=C(C)OS(C)(=O)=O + water (O)	loss of water	10.9
CC(CO)OS(C)(=O)=O + chlorine (ClCl) → CC(Cl)(CO)OS(C)(=O)=O + hydrogen chloride (Cl)	chlorination of a saturated carbon	-29.1
CC(CO)OS(C)(=O)=O + methane (C) → ethanol (CCO) + CCOS(C)(=O)=O	exchange of groups with methane	8.0
CC(CO)OS(C)(=O)=O + methane (C) → CC(C)OS(C)(=O)=O + methanol (CO)	exchange of groups with methane	7.0
CC(CO)OS(C)(=O)=O + ammonia (N) → CC(N)CO + CS(=O)(=O)O	exchange of methylsulfonyloxy for amino	2.2
CC(CO)OS(C)(=O)=O + chlorine (ClCl) → CC(OS(C)(=O)=O)C(O)Cl + hydrogen chloride (Cl)	chlorination of a saturated carbon	-32.2
CC(CO)OS(C)(=O)=O + water (O) → CC(O)CO + CS(=O)(=O)O	hydrolysis of the sulfonate or sulfate	4.9